**Computed conformers of CC(C)(C)CC(=O)/N=C/C=O (gas phase, atoms numbered as in the SMILES, hydrogens last, ±0.4 kJ/mol)**

conformer: shape | relative energy (kJ/mol)
1: C1-C2-C5-C6 -63°; C2-C5-C6-O7 5°; C5-C6-N8-C9 122°; N8-C9-C10-O11 178° | 0.00
2: C1-C2-C5-C6 56°; C2-C5-C6-O7 77°; C5-C6-N8-C9 -122°; N8-C9-C10-O11 -178° | 0.05
3: C1-C2-C5-C6 -68°; C2-C5-C6-O7 70°; C5-C6-N8-C9 121°; N8-C9-C10-O11 178° | 1.14